Enthalpies of homolysis of Cc1cccc(C(=O)OCS(C)(=O)=O)c1 (computed, gas phase, 298.15 K, ±3 kJ/mol)

| bond | radicals formed | enthalpy of homolysis (kJ/mol) |
| --- | --- | --- |
| C-C | methyl radical ([CH3]) + CS(=O)(=O)COC(=O)c1c[c]ccc1 | 435 |
| C-C | Cc1c[c]ccc1 + CS(=O)(=O)CO[C]=O | 459 |
| C-O | Cc1cccc([C]=O)c1 + CS(=O)(=O)C[O] | 420 |
| C-O | Cc1cccc(C([O])=O)c1 + [CH2]S(C)(=O)=O | 367 |
| C-S | [CH2]OC(=O)c1cccc(C)c1 + C[S](=O)=O | 281 |
| C-S | Cc1cccc(C(=O)OC[S](=O)=O)c1 + methyl radical ([CH3]) | 301 |
| C-H | [CH2]c1cccc(C(=O)OCS(C)(=O)=O)c1 + hydrogen atom ([H]) | 377 |
| C-H | Cc1[c]ccc(C(=O)OCS(C)(=O)=O)c1 + hydrogen atom ([H]) | 472 |
| C-H | Cc1c[c]cc(C(=O)OCS(C)(=O)=O)c1 + hydrogen atom ([H]) | 473 |
| C-H | Cc1cc[c]c(C(=O)OCS(C)(=O)=O)c1 + hydrogen atom ([H]) | 479 |
| C-H | Cc1cccc(C(=O)O[CH]S(C)(=O)=O)c1 + hydrogen atom ([H]) | 420 |
| C-H | [CH2]S(=O)(=O)COC(=O)c1cccc(C)c1 + hydrogen atom ([H]) | 437 |
| C-H | Cc1[c]c(C(=O)OCS(C)(=O)=O)ccc1 + hydrogen atom ([H]) | 477 |